Vibrations (computed, gas phase, harmonic)

C=C[C@@H]1CCC[C@H](SC)C1, C9H16S

Vibrational wavenumbers, cm⁻¹: 55, 68, 111, 122, 165, 172, 250, 267, 317, 327, 357, 398, 439, 497, 521, 679, 740, 778, 820, 867, 882, 910, 933, 952, 962, 974, 978, 1003, 1021, 1056, 1090, 1116, 1130, 1144, 1165, 1229, 1247, 1278, 1297, 1302, 1320, 1331, 1352, 1358, 1372, 1382, 1384, 1392, 1464, 1477, 1484, 1490, 1494, 1495, 1507, 1692, 3006, 3011, 3016, 3023, 3025, 3030, 3043, 3077, 3080, 3084, 3088, 3129, 3130, 3143, 3144, 3234
Zero-point energy: 145.6 kcal/mol
Entropy at 298.15 K (vibrations below 60 cm^-1 counted as 60): 438.1 J/(mol K)
Rotational constants (GHz): 1.694, 0.689, 0.521

CC(C)(C)CO[C@@H]1CC[C@H](CCO)C1, C12H24O2

Vibrational wavenumbers, cm⁻¹: 19, 29, 53, 57, 99, 129, 164, 192, 206, 220, 261, 264, 272, 276, 307, 330, 337, 379, 391, 414, 423, 461, 512, 521, 610, 731, 770, 791, 838, 868, 892, 931, 939, 947, 950, 954, 959, 965, 969, 997, 1017, 1032, 1050, 1064, 1085, 1101, 1109, 1118, 1144, 1165, 1215, 1226, 1240, 1244, 1262, 1276, 1293, 1308, 1318, 1328, 1335, 1347, 1353, 1370, 1379, 1383, 1398, 1400, 1406, 1417, 1423, 1442, 1478, 1481, 1484, 1488, 1492, 1495, 1502, 1504, 1511, 1519, 1522, 1528, 2963, 3002, 3003, 3016, 3022, 3023, 3025, 3030, 3042, 3046, 3048, 3052, 3066, 3094, 3096, 3098, 3100, 3103, 3107, 3107, 3116, 3117, 3125, 3842
Zero-point energy: 218.6 kcal/mol
Entropy at 298.15 K (vibrations below 60 cm^-1 counted as 60): 532.5 J/(mol K)
Rotational constants (GHz): 1.133, 0.335, 0.297

CC(=O)N/C=C(/C)c1cccs1, C9H11NOS

Vibrational wavenumbers, cm⁻¹: 32, 47, 60, 82, 98, 165, 187, 201, 244, 301, 333, 405, 465, 520, 541, 557, 563, 623, 633, 648, 689, 711, 764, 855, 870, 901, 919, 955, 998, 1037, 1057, 1058, 1071, 1080, 1106, 1188, 1236, 1255, 1287, 1349, 1398, 1405, 1423, 1474, 1479, 1487, 1493, 1499, 1530, 1564, 1714, 1764, 3028, 3054, 3089, 3129, 3130, 3163, 3204, 3221, 3224, 3256, 3623
Zero-point energy: 115.0 kcal/mol
Entropy at 298.15 K (vibrations below 60 cm^-1 counted as 60): 470.8 J/(mol K)
Rotational constants (GHz): 1.495, 0.453, 0.368

CSc1cnccc1C(C)=O, C8H9NOS

Vibrational wavenumbers, cm⁻¹: 49, 61, 106, 110, 131, 157, 194, 258, 282, 322, 398, 437, 487, 548, 599, 625, 706, 724, 769, 781, 857, 955, 978, 993, 996, 1001, 1038, 1058, 1091, 1141, 1192, 1246, 1274, 1316, 1360, 1396, 1424, 1466, 1475, 1480, 1490, 1502, 1580, 1619, 1744, 3049, 3058, 3137, 3142, 3153, 3162, 3177, 3182, 3209
Zero-point energy: 96.8 kcal/mol
Entropy at 298.15 K (vibrations below 60 cm^-1 counted as 60): 441.7 J/(mol K)
Rotational constants (GHz): 1.198, 0.971, 0.623